# Reaction enthalpies from bond strengths, calculated (gas phase, 298.15 K, bond dissociation enthalpies in kJ/mol, ±2 kJ/mol)

NCC=CP + ClCl → Cl + NC(Cl)C=CP: ΔH -146 kJ/mol
  broken: H-C in NCC=CP 318, Cl-Cl in ClCl 242
  formed: H-Cl in Cl 431, C-Cl in NC(Cl)C=CP 275

C#CCCCOC(C)=O + BrBr → CC(=O)OCBr + C#CCCBr: ΔH -3 kJ/mol
  broken: C-C in C#CCCCOC(C)=O 380, Br-Br in BrBr 192
  formed: C-Br in CC(=O)OCBr 277, C-Br in C#CCCBr 298